Computed conformers (isolated molecules, atoms numbered as in the SMILES, hydrogens last, machine-learned potential, ±0.4 kJ/mol)

**C#C[C@@]1([N+](=O)[O-])C[C@@H](C#N)C[C@H](C(N)=O)c2snnc21**

conformer: shape | ΔE (kJ/mol)
- 1: C2-C3-N4-O5 -91°; C11-C12-C13-N14 -140°; C12-C13-N14-H28 176° | 0.0
- 2: C2-C3-N4-O5 -117°; C11-C12-C13-N14 64°; C12-C13-N14-H28 9° | 1.5
- 3: C2-C3-N4-O5 -84°; C11-C12-C13-N14 107°; C12-C13-N14-H28 -180° | 10.5
- 4: C2-C3-N4-O5 -109°; C11-C12-C13-N14 157°; C12-C13-N14-H28 -177° | 11.9

**C[C@@H](CS(N)(=O)=O)c1ncc([N+](=O)[O-])[nH]1**

- 1: C1-C2-C3-S4 -143°; C2-C3-S4-N5 -178°; C3-S4-N5-H22 -116°; C1-C2-C8-N9 1°; C10-C11-N12-O13 -179°; hydrogen bond N15-H···O6 1.95 Å | 0.0
- 2: C1-C2-C3-S4 -177°; C2-C3-S4-N5 -82°; C3-S4-N5-H22 -106°; C1-C2-C8-N9 -38°; C10-C11-N12-O13 2° | 1.9
- 3: C1-C2-C3-S4 42°; C2-C3-S4-N5 169°; C3-S4-N5-H22 120°; C1-C2-C8-N9 104°; C10-C11-N12-O13 -1°; hydrogen bond N15-H···O6 1.93 Å | 4.0
- 4: C1-C2-C3-S4 171°; C2-C3-S4-N5 46°; C3-S4-N5-H22 141°; C1-C2-C8-N9 137°; C10-C11-N12-O13 -179°; hydrogen bond N5-H···N9 2.27 Å | 6.2
- 5: C1-C2-C3-S4 46°; C2-C3-S4-N5 -77°; C3-S4-N5-H22 -115°; C1-C2-C8-N9 104°; C10-C11-N12-O13 0°; hydrogen bond N15-H···O7 1.94 Å | 6.8

**CS(=O)(=O)N1CCC(Cl)CC1**

- 1: C1-S2-N5-C6 -70°; S2 on N5 equatorial; Cl9 on C8 axial | 0.0
- 2: C1-S2-N5-C6 71°; S2 on N5 equatorial; Cl9 on C8 equatorial | 3.3
- 3: C1-S2-N5-C6 -84°; S2 on N5 equatorial; Cl9 on C8 equatorial | 8.5
- 4: C1-S2-N5-C6 -80°; S2 on N5 axial; Cl9 on C8 equatorial | 8.9
- 5: C1-S2-N5-C6 84°; S2 on N5 equatorial; Cl9 on C8 axial | 9.3

**CC(=O)N[C@@]12CCC[C@@H]1C[C@@H](C(F)F)OC[C@@H]2S(N)(=O)=O**

- 1: C1-C2-N4-C5 -169°; C2-N4-C5-C6 -177°; C10-C11-C12-F13 -62°; C16-C17-S18-N19 48°; C17-S18-N19-H40 115° | 0.0
- 2: C1-C2-N4-C5 -170°; C2-N4-C5-C6 -174°; C10-C11-C12-F13 -54°; C16-C17-S18-N19 -50°; C17-S18-N19-H40 -115° | 5.1
- 3: C1-C2-N4-C5 -167°; C2-N4-C5-C6 180°; C10-C11-C12-F13 -69°; C16-C17-S18-N19 68°; C17-S18-N19-H40 -129° | 5.7
- 4: C1-C2-N4-C5 -166°; C2-N4-C5-C6 -177°; C10-C11-C12-F13 53°; C16-C17-S18-N19 -61°; C17-S18-N19-H40 116° | 6.4
- 5: C1-C2-N4-C5 -168°; C2-N4-C5-C6 -175°; C10-C11-C12-F13 48°; C16-C17-S18-N19 -50°; C17-S18-N19-H40 122° | 8.2

**CC(=O)N[C@@]12CCC[C@@H]1C[C@@H](C(F)F)OC[C@H]2S(N)(=O)=O**

- 1: C1-C2-N4-C5 -178°; C2-N4-C5-C6 36°; C10-C11-C12-F13 52°; C16-C17-S18-N19 65°; C17-S18-N19-H40 -144°; hydrogen bond N19-H···O3 1.94 Å | 0.0
- 2: C1-C2-N4-C5 -174°; C2-N4-C5-C6 35°; C10-C11-C12-F13 52°; C16-C17-S18-N19 64°; C17-S18-N19-H40 -144°; hydrogen bond N19-H···O3 1.94 Å | 0.1
- 3: C1-C2-N4-C5 171°; C2-N4-C5-C6 44°; C10-C11-C12-F13 -174°; C16-C17-S18-N19 178°; C17-S18-N19-H40 139°; hydrogen bond N19-H···O3 1.96 Å | 10.8
- 4: C1-C2-N4-C5 176°; C2-N4-C5-C6 -93°; C10-C11-C12-F13 -176°; C16-C17-S18-N19 -41°; C17-S18-N19-H40 112°; hydrogen bond N4-H···O20 2.10 Å | 18.1
- 5: C1-C2-N4-C5 168°; C2-N4-C5-C6 62°; C10-C11-C12-F13 -177°; C16-C17-S18-N19 84°; C17-S18-N19-H40 160° | 20.6

**CC(=O)N[C@@]12CCC[C@@H]1C[C@H](C(F)F)OC[C@H]2S(N)(=O)=O**

- 1: C1-C2-N4-C5 -168°; C2-N4-C5-C6 -169°; C10-C11-C12-F13 66°; C16-C17-S18-N19 -68°; C17-S18-N19-H40 -110° | 0.0
- 2: C1-C2-N4-C5 168°; C2-N4-C5-C6 64°; C10-C11-C12-F13 -54°; C16-C17-S18-N19 -35°; C17-S18-N19-H40 90° | 1.7
- 3: C1-C2-N4-C5 -168°; C2-N4-C5-C6 -169°; C10-C11-C12-F13 172°; C16-C17-S18-N19 -68°; C17-S18-N19-H40 -111° | 3.6
- 4: C1-C2-N4-C5 167°; C2-N4-C5-C6 64°; C10-C11-C12-F13 178°; C16-C17-S18-N19 -34°; C17-S18-N19-H40 -143° | 7.3
- 5: C1-C2-N4-C5 -172°; C2-N4-C5-C6 -156°; C10-C11-C12-F13 175°; C16-C17-S18-N19 73°; C17-S18-N19-H40 -60°; hydrogen bond N19-H···O15 2.26 Å; hydrogen bond N19-H···O3 1.91 Å | 12.4